Tautomeric equilibria (calculated, gas phase, 298.15 K, from a machine-learned potential, ±2 kJ/mol)

tautomer A,tautomer B,ΔH (A to B) (kJ/mol),ΔG (A to B) (kJ/mol)
NC(C(=O)OCCO)C(F)(F)F,N=C(C(O)OCCO)C(F)(F)F,100,100
NC(C(=O)OCCO)C(F)(F)F,NC(=C(O)OCCO)C(F)(F)F,98,99
NC(C(=O)OCCO)C1CC1,NC(=C1CC1)C(O)OCCO,126,127
NC(C(=O)OCCO)C1CC1,NC(=C(O)OCCO)C1CC1,95,97
NC(C(=O)OCCO)C1CC1,N=C(C1CC1)C(O)OCCO,71,70
NC(C(=O)OCCO)c1ccccc1,NC(=C(O)OCCO)c1ccccc1,80,82
NC(C(=O)OCCO)c1ccccc1,N=C(c1ccccc1)C(O)OCCO,75,76
NC(C(=O)OCCc1ccccc1)C(F)(F)F,NC(=C(O)OCCc1ccccc1)C(F)(F)F,98,100
NC(C(=O)OCCc1ccccc1)C(F)(F)F,N=C(C(O)OCCc1ccccc1)C(F)(F)F,102,102
NC(C(=O)OCCl)C(F)(F)F,NC(=C(O)OCCl)C(F)(F)F,84,84
NC(C(=O)OCCl)C(F)(F)F,N=C(C(O)OCCl)C(F)(F)F,97,97
NC(C(=O)OCCl)C1CC1,N=C(C1CC1)C(O)OCCl,53,54
NC(C(=O)OCCl)C1CC1,NC(=C(O)OCCl)C1CC1,90,89
NC(C(=O)OCCl)C1CC1,NC(=C1CC1)C(O)OCCl,112,111
NC(C(=O)OCCl)c1ccccc1,N=C(c1ccccc1)C(O)OCCl,53,56
NC(C(=O)OCCl)c1ccccc1,NC(=C(O)OCCl)c1ccccc1,79,79
NC(C(=O)OCF)C(F)(F)F,NC(=C(O)OCF)C(F)(F)F,79,81
NC(C(=O)OCF)C(F)(F)F,N=C(C(O)OCF)C(F)(F)F,84,85